Calculated conformers (gas phase, atoms numbered as in the SMILES, hydrogens last, machine-learned potential, ±0.1 kcal/mol)

**COC(=O)[C@H]1N[C@H]2[C@H](COC3CCCC3)CCCS[C@H]2CO1**

conformer: shape, energy above the lowest (kcal/mol)
1: C1-O2-C3-O4 -2°; O2-C3-C5-N6 151°; C7-C8-C9-O10 -65°; C8-C9-O10-C11 158°; C9-O10-C11-C12 -79°; C3 on C5 equatorial; C8 on C7 equatorial; S19 on C20 axial, 0.00
2: C1-O2-C3-O4 -2°; O2-C3-C5-N6 149°; C7-C8-C9-O10 166°; C8-C9-O10-C11 -180°; C9-O10-C11-C12 -81°; C3 on C5 equatorial; C8 on C7 equatorial; S19 on C20 axial, 1.39
3: C1-O2-C3-O4 -2°; O2-C3-C5-N6 148°; C7-C8-C9-O10 55°; C8-C9-O10-C11 -178°; C9-O10-C11-C12 -81°; C3 on C5 equatorial; C8 on C7 equatorial; S19 on C20 axial, 1.69
4: C1-O2-C3-O4 -2°; O2-C3-C5-N6 151°; C7-C8-C9-O10 -63°; C8-C9-O10-C11 165°; C9-O10-C11-C12 167°, 1.86
5: C1-O2-C3-O4 -2°; O2-C3-C5-N6 148°; C7-C8-C9-O10 50°; C8-C9-O10-C11 77°; C9-O10-C11-C12 -169°; C3 on C5 equatorial; C8 on C7 equatorial; S19 on C20 axial, 2.92

**COC(=O)[C@H]1N[C@H]2[C@H](COC3CCCC3)CCCS[C@@H]2CO1**

1: C1-O2-C3-O4 -2°; O2-C3-C5-N6 148°; C7-C8-C9-O10 166°; C8-C9-O10-C11 -176°; C9-O10-C11-C12 172°; C3 on C5 equatorial; C8 on C7 equatorial; S19 on C20 equatorial, 0.00
2: C1-O2-C3-O4 1°; O2-C3-C5-N6 -52°; C7-C8-C9-O10 178°; C8-C9-O10-C11 -174°; C9-O10-C11-C12 -70°; C3 on C5 equatorial; C8 on C7 equatorial; S19 on C20 equatorial, 0.20
3: C1-O2-C3-O4 1°; O2-C3-C5-N6 -52°; C7-C8-C9-O10 167°; C8-C9-O10-C11 -179°; C9-O10-C11-C12 71°; C3 on C5 equatorial; C8 on C7 equatorial; S19 on C20 equatorial, 0.90
4: C1-O2-C3-O4 -1°; O2-C3-C5-N6 -140°; C7-C8-C9-O10 53°; C8-C9-O10-C11 -177°; C9-O10-C11-C12 166°; C3 on C5 equatorial; C8 on C7 equatorial; S19 on C20 equatorial; hydrogen bond N6-H···O10 1.97 Å, 1.08
5: C1-O2-C3-O4 1°; O2-C3-C5-N6 -53°; C7-C8-C9-O10 -68°; C8-C9-O10-C11 150°; C9-O10-C11-C12 -63°; C3 on C5 equatorial; C8 on C7 equatorial; S19 on C20 equatorial, 1.87

**COC(=O)[C@H]1N[C@H]2[C@@H](COC3CCCC3)CCCS[C@H]2CO1**

1: C1-O2-C3-O4 -2°; O2-C3-C5-N6 152°; C7-C8-C9-O10 -166°; C8-C9-O10-C11 -171°; C9-O10-C11-C12 80°; C3 on C5 equatorial; C8 on C7 equatorial; S19 on C20 axial, 0.00
2: C1-O2-C3-O4 -2°; O2-C3-C5-N6 147°; C7-C8-C9-O10 -56°; C8-C9-O10-C11 121°; C9-O10-C11-C12 77°; C3 on C5 equatorial; C8 on C7 equatorial; S19 on C20 axial, 0.79
3: C1-O2-C3-O4 -2°; O2-C3-C5-N6 150°; C7-C8-C9-O10 -167°; C8-C9-O10-C11 180°; C9-O10-C11-C12 69°; C3 on C5 equatorial; C8 on C7 equatorial; S19 on C20 axial, 0.96
4: C1-O2-C3-O4 1°; O2-C3-C5-N6 72°; C7-C8-C9-O10 -81°; C8-C9-O10-C11 175°; C9-O10-C11-C12 -81°; hydrogen bond N6-H···O10 2.16 Å, 4.82
5: C1-O2-C3-O4 -2°; O2-C3-C5-N6 150°; C7-C8-C9-O10 -180°; C8-C9-O10-C11 79°; C9-O10-C11-C12 74°, 5.91